Geometry, calculated (isolated molecules, Å, at the energy minimum)

38
C11H20BNO5
C -3.2932 0.7365 -2.5698
C 2.4297 1.8793 0.7861
H 2.7246 0.2274 -0.5659
O -2.7374 1.9644 -0.5901
H -2.8282 0.0015 -3.2231
O 1.0722 2.2793 0.6933
H 3.6287 0.1404 0.9275
H 2.0346 -1.4807 1.3105
H 3.0362 2.4855 0.1064
O -1.0508 1.7198 2.2318
H -3.4758 1.6550 -3.1210
H 1.7770 -2.4006 -2.3422
H -4.2533 0.3523 -2.2305
C 2.6557 0.4015 0.5072
N -1.3888 0.2528 -1.1413
H 2.6416 -2.0517 -0.8359
B -1.4082 0.8104 1.2918
H 1.2027 -3.0925 -0.8091
H -1.3808 -2.0576 0.0687
C -0.4972 0.5097 -0.0156
C -2.4579 1.0521 -1.3572
C -0.2492 -2.7019 1.6953
C 1.5817 -0.5131 1.0966
H -0.2443 2.1819 1.9651
H 1.2205 -0.1239 2.0510
H -1.0676 -0.3787 -1.8549
C 0.3451 1.7430 -0.4057
H -2.9585 0.2893 2.3009
O 0.8298 -1.0756 -1.1615
C -0.4828 -1.9050 0.6550
O -2.4924 0.0144 1.5085
C 1.6566 -2.2187 -1.2778
H 0.6106 -2.5915 2.3399
H 1.0112 1.5015 -1.2363
C 0.3799 -0.7605 0.1751
H 2.7230 2.1215 1.8071
H -0.9484 -3.4871 1.9449
H -0.3466 2.5197 -0.7246

Structure: C=C[C@]1(OC)CCCOC[C@]1(NC(C)=O)B(O)O